Computed deprotonation enthalpies of C[Si](C)(C)C1C=CCCC1[N+](=O)[O-] (isolated molecules, 298.15 K, ±2 kJ/mol)

ion formed: atom, deprotonation enthalpy (kJ/mol)
- C[Si](C)(C)C1C=CCC[C-]1[N+](=O)[O-]: C, 1469